Calculated electron affinities of radicals (gas phase, 298.15 K, from a machine-learned potential, ±2 kJ/mol)

radical                      anion                         electron affinity (kJ/mol)
[C]#CC1CC(=O)N(C2CC2)C1      [C-]#CC1CC(=O)N(C2CC2)C1      316
C#CC1[CH]C(=O)N(C2CC2)C1     C#CC1[CH-]C(=O)N(C2CC2)C1     174
[C]#CC1CC(=O)N(CC)C1         [C-]#CC1CC(=O)N(CC)C1         316
C#CC1[CH]C(=O)N(CC)C1        C#CC1[CH-]C(=O)N(CC)C1        172
[C]#CC1CC(=O)N(Cl)C1         [C-]#CC1CC(=O)N(Cl)C1         337
C#CC1[CH]C(=O)N(Cl)C1        C#CC1[CH-]C(=O)N(Cl)C1        220
[C]#CC1CC(=O)N(F)C1          [C-]#CC1CC(=O)N(F)C1          341
C#CC1[CH]C(=O)N(F)C1         C#CC1[CH-]C(=O)N(F)C1         231
[C]#CC1CC(=O)N(NC(C)=O)C1    [C-]#CC1CC(=O)N(NC(C)=O)C1    337
C#CC1[CH]C(=O)N(NC(C)=O)C1   C#CC1[CH-]C(=O)N(NC(C)=O)C1   221
C#CC1CC(=O)N([N]C(C)=O)C1    C#CC1CC(=O)N([N-]C(C)=O)C1    262
C#CC1CC(=O)N(NC([CH2])=O)C1  C#CC1CC(=O)N(NC([CH2-])=O)C1  203
[C]#CC1CC(=O)N(O)C1          [C-]#CC1CC(=O)N(O)C1          332
C#CC1[CH]C(=O)N(O)C1         C#CC1[CH-]C(=O)N(O)C1         216
C#CC1CC(=O)N([O])C1          C#CC1CC(=O)N([O-])C1          173